Bond dissociation enthalpy by substituent (calculated, isolated molecules, 298.15 K, from a machine-learned potential, ±0.02 eV)

substituent: molecule; product; bond dissociation enthalpy (eV)
- bromo: CN(C)c1cccc(C(=O)OCBr)c1; CN(C)c1[c]ccc(C(=O)OCBr)c1 + [H]; 4.830
- trifluoromethyl: CN(C)c1cccc(C(=O)OCC(F)(F)F)c1; CN(C)c1[c]ccc(C(=O)OCC(F)(F)F)c1 + [H]; 4.831
- H: COC(=O)c1cccc(N(C)C)c1; COC(=O)c1cc[c]c(N(C)C)c1 + [H]; 4.827
- methylthio: CSCOC(=O)c1cccc(N(C)C)c1; CSCOC(=O)c1cc[c]c(N(C)C)c1 + [H]; 4.827
- cyclopropyl: CN(C)c1cccc(C(=O)OCC2CC2)c1; CN(C)c1[c]ccc(C(=O)OCC2CC2)c1 + [H]; 4.825
- methyl: CCOC(=O)c1cccc(N(C)C)c1; CCOC(=O)c1cc[c]c(N(C)C)c1 + [H]; 4.826
- acetamido: CC(=O)NCOC(=O)c1cccc(N(C)C)c1; CC(=O)NCOC(=O)c1cc[c]c(N(C)C)c1 + [H]; 4.827
- mercapto: CN(C)c1cccc(C(=O)OCS)c1; CN(C)c1[c]ccc(C(=O)OCS)c1 + [H]; 4.829
- carbamoyl: CN(C)c1cccc(C(=O)OCC(N)=O)c1; CN(C)c1[c]ccc(C(=O)OCC(N)=O)c1 + [H]; 4.844
- amino: CN(C)c1cccc(C(=O)OCN)c1; CN(C)c1[c]ccc(C(=O)OCN)c1 + [H]; 4.827
- cyano: CN(C)c1cccc(C(=O)OCC#N)c1; CN(C)c1[c]ccc(C(=O)OCC#N)c1 + [H]; 4.832
- hydroxymethyl: CN(C)c1cccc(C(=O)OCCO)c1; CN(C)c1[c]ccc(C(=O)OCCO)c1 + [H]; 4.829
- methoxy: COCOC(=O)c1cccc(N(C)C)c1; COCOC(=O)c1cc[c]c(N(C)C)c1 + [H]; 4.827
- hydroxy: CN(C)c1cccc(C(=O)OCO)c1; CN(C)c1[c]ccc(C(=O)OCO)c1 + [H]; 4.828
- vinyl: C=CCOC(=O)c1cccc(N(C)C)c1; C=CCOC(=O)c1cc[c]c(N(C)C)c1 + [H]; 4.826
- methylsulfonyl: CN(C)c1cccc(C(=O)OCS(C)(=O)=O)c1; CN(C)c1[c]ccc(C(=O)OCS(C)(=O)=O)c1 + [H]; 4.834
- acetoxy: CC(=O)OCOC(=O)c1cccc(N(C)C)c1; CC(=O)OCOC(=O)c1cc[c]c(N(C)C)c1 + [H]; 4.827
- chloro: CN(C)c1cccc(C(=O)OCCl)c1; CN(C)c1[c]ccc(C(=O)OCCl)c1 + [H]; 4.830
- fluoro: CN(C)c1cccc(C(=O)OCF)c1; CN(C)c1[c]ccc(C(=O)OCF)c1 + [H]; 4.830
- aminomethyl: CN(C)c1cccc(C(=O)OCCN)c1; CN(C)c1[c]ccc(C(=O)OCCN)c1 + [H]; 4.828

- H: COC(C)(O)OC(F)(F)F; COC(C)([O])OC(F)(F)F + [H]; 4.838
- mercapto: COC(O)(CS)OC(F)(F)F; COC([O])(CS)OC(F)(F)F + [H]; 4.882
- carbamoyl: COC(O)(CC(N)=O)OC(F)(F)F; COC([O])(CC(N)=O)OC(F)(F)F + [H]; 5.029
- nitro: COC(O)(C[N+](=O)[O-])OC(F)(F)F; COC([O])(C[N+](=O)[O-])OC(F)(F)F + [H]; 5.082
- fluoro: COC(O)(CF)OC(F)(F)F; COC([O])(CF)OC(F)(F)F + [H]; 4.926
- difluoromethyl: COC(O)(CC(F)F)OC(F)(F)F; COC([O])(CC(F)F)OC(F)(F)F + [H]; 4.922